Enthalpies of isomers, calculated (gas phase, 298.15 K)

**C10H9NO4 (±0.2 kcal/mol)**

| isomer | relative enthalpy (kcal/mol) |
| --- | --- |
| O=C(/C=C/[C@@H](O)C(=O)O)c1ccncc1 | 1.9 |
| O=C(/C=C\[C@@H](O)C(=O)O)c1ccncc1 | 0.0 |

**C9H12ClNOS (±0.2 kcal/mol)**

| isomer | relative enthalpy (kcal/mol) |
| --- | --- |
| C[S@@](=O)[C@H](Cl)Cc1ccc(N)cc1 | 0.7 |
| C[S@@](=O)[C@@H](Cl)Cc1ccc(N)cc1 | 0.0 |

**C12H16S (±0.2 kcal/mol)**

| isomer | relative enthalpy (kcal/mol) |
| --- | --- |
| S[C@H]1CC[C@@H](c2ccccc2)CC1 | 1.0 |
| S[C@H]1CC[C@H](c2ccccc2)CC1 | 0.0 |

**C7H9F3O4S (±0.7 kcal/mol)**

| isomer | relative enthalpy (kcal/mol) |
| --- | --- |
| C=C(CO/C=C\OC(F)(F)F)S(C)(=O)=O | 41.2 |
| C=CO[C@@H](/C=C/S(C)(=O)=O)OC(F)(F)F | 36.5 |
| C=C[C@@H](OC(=O)CS(C)(=O)=O)C(F)(F)F | 8.3 |
| C=C[C@@H](OC(=O)CC(F)(F)F)S(C)(=O)=O | 7.5 |
| CS(=O)(=O)[C@@H]1CC[C@@H](OC(F)(F)F)C1=O | 0.0 |